# Calculated conformers (isolated molecules, atoms numbered as in the SMILES, hydrogens last, from a machine-learned potential, ±0.4 kJ/mol)

## CN[C@H]1CCC[C@H]2C[C@H]([C@H](O)n3cnnn3)C[C@@H]21

{"conformer": "1", "shape": "C1-N2-C3-C4 65°; C8-C9-C10-O11 65°; C9-C10-O11-H35 -61°; C9-C10-N12-C13 -105°; N2 on C3 equatorial; C8 on C7 equatorial; C17 on C18 equatorial", "energy_above_the_lowest_kj_per_mol": 0.0}
{"conformer": "2", "shape": "C1-N2-C3-C4 150°; C8-C9-C10-O11 -175°; C9-C10-O11-H35 -55°; C9-C10-N12-C13 -132°; N2 on C3 equatorial; C8 on C7 equatorial; C17 on C18 equatorial", "energy_above_the_lowest_kj_per_mol": 0.0}
{"conformer": "3", "shape": "C1-N2-C3-C4 151°; C8-C9-C10-O11 -61°; C9-C10-O11-H35 -176°; C9-C10-N12-C13 -10°; N2 on C3 equatorial; C8 on C7 equatorial; C17 on C18 equatorial", "energy_above_the_lowest_kj_per_mol": 0.2}
{"conformer": "4", "shape": "C1-N2-C3-C4 71°; C8-C9-C10-O11 69°; C9-C10-O11-H35 -22°; C9-C10-N12-C13 95°; N2 on C3 equatorial; C8 on C7 equatorial; C17 on C18 equatorial", "energy_above_the_lowest_kj_per_mol": 0.7}
{"conformer": "5", "shape": "C1-N2-C3-C4 69°; C8-C9-C10-O11 -58°; C9-C10-O11-H35 -74°; C9-C10-N12-C13 -91°; N2 on C3 equatorial; C8 on C7 equatorial; C17 on C18 equatorial", "energy_above_the_lowest_kj_per_mol": 2.0}

## CN[C@H]1CCC[C@H]2C[C@@H]([C@H](O)n3cnnn3)C[C@H]21

{"conformer": "1", "shape": "C1-N2-C3-C4 169°; C8-C9-C10-O11 -65°; C9-C10-O11-H35 172°; C9-C10-N12-C13 43°; N2 on C3 equatorial; C8 on C7 equatorial; C17 on C18 axial", "energy_above_the_lowest_kj_per_mol": 0.0}
{"conformer": "2", "shape": "C1-N2-C3-C4 169°; C8-C9-C10-O11 -61°; C9-C10-O11-H35 -57°; C9-C10-N12-C13 -126°; N2 on C3 equatorial; C8 on C7 equatorial; C17 on C18 axial", "energy_above_the_lowest_kj_per_mol": 0.8}
{"conformer": "3", "shape": "C1-N2-C3-C4 168°; C8-C9-C10-O11 52°; C9-C10-O11-H35 178°; C9-C10-N12-C13 8°; N2 on C3 equatorial; C8 on C7 equatorial; C17 on C18 axial", "energy_above_the_lowest_kj_per_mol": 1.2}
{"conformer": "4", "shape": "C1-N2-C3-C4 69°; C8-C9-C10-O11 -177°; C9-C10-O11-H35 -62°; C9-C10-N12-C13 -101°; N2 on C3 equatorial; C8 on C7 equatorial; C17 on C18 axial", "energy_above_the_lowest_kj_per_mol": 5.8}

## CN[C@H]1CCC[C@H]2CCC[C@H]2C1

{"conformer": "1", "shape": "C1-N2-C3-C4 158°", "energy_above_the_lowest_kj_per_mol": 0.0}
{"conformer": "2", "shape": "C1-N2-C3-C4 62°", "energy_above_the_lowest_kj_per_mol": 4.3}
{"conformer": "3", "shape": "C1-N2-C3-C4 -69°", "energy_above_the_lowest_kj_per_mol": 7.4}
{"conformer": "4", "shape": "C1-N2-C3-C4 74°", "energy_above_the_lowest_kj_per_mol": 7.6}
{"conformer": "5", "shape": "C1-N2-C3-C4 167°", "energy_above_the_lowest_kj_per_mol": 9.6}

## CN[C@H]1CCC[C@H]2CCC[C@@H]2C1

{"conformer": "1", "shape": "C1-N2-C3-C4 80°", "energy_above_the_lowest_kj_per_mol": 0.0}
{"conformer": "2", "shape": "C1-N2-C3-C4 171°", "energy_above_the_lowest_kj_per_mol": 0.8}
{"conformer": "3", "shape": "C1-N2-C3-C4 68°", "energy_above_the_lowest_kj_per_mol": 2.3}
{"conformer": "4", "shape": "C1-N2-C3-C4 176°", "energy_above_the_lowest_kj_per_mol": 4.4}
{"conformer": "5", "shape": "C1-N2-C3-C4 57°", "energy_above_the_lowest_kj_per_mol": 5.7}

## CN[C@H]1CCC[C@@H]2CCC[C@H]2C1

{"conformer": "1", "shape": "C1-N2-C3-C4 79°", "energy_above_the_lowest_kj_per_mol": 0.0}
{"conformer": "2", "shape": "C1-N2-C3-C4 171°", "energy_above_the_lowest_kj_per_mol": 0.5}
{"conformer": "3", "shape": "C1-N2-C3-C4 67°", "energy_above_the_lowest_kj_per_mol": 4.4}
{"conformer": "4", "shape": "C1-N2-C3-C4 171°", "energy_above_the_lowest_kj_per_mol": 4.5}
{"conformer": "5", "shape": "C1-N2-C3-C4 -57°", "energy_above_the_lowest_kj_per_mol": 8.0}

## CN[C@H]1CCC[C@@H]2CCC[C@@H]2C1

{"conformer": "1", "shape": "C1-N2-C3-C4 157°", "energy_above_the_lowest_kj_per_mol": 0.0}
{"conformer": "2", "shape": "C1-N2-C3-C4 60°", "energy_above_the_lowest_kj_per_mol": 6.0}
{"conformer": "3", "shape": "C1-N2-C3-C4 64°", "energy_above_the_lowest_kj_per_mol": 8.4}
{"conformer": "4", "shape": "C1-N2-C3-C4 164°", "energy_above_the_lowest_kj_per_mol": 8.7}
{"conformer": "5", "shape": "C1-N2-C3-C4 -72°", "energy_above_the_lowest_kj_per_mol": 9.1}